Molecules relaxed and distorted, calculated positions (Å). Atoms in the order of the SMILES, hydrogens last

## O=C(/C=C/c1ccc([N+](=O)[O-])cc1)C[SiH3]

Relaxed:
atom x y z
O1 -0.48 2.16 2.86
C2 0.51 1.58 2.45
C3 0.44 0.64 1.30
C4 -0.73 0.38 0.70
C5 -0.96 -0.51 -0.43
C6 -2.28 -0.82 -0.78
C7 -2.55 -1.68 -1.84
C8 -1.49 -2.21 -2.55
N9 -1.77 -3.11 -3.67
O10 -2.94 -3.35 -3.93
O11 -0.82 -3.57 -4.28
C12 -0.17 -1.92 -2.24
C13 0.09 -1.07 -1.18
C14 1.87 1.79 3.05
Si15 2.87 3.04 2.05
H16 1.36 0.18 0.97
H17 -1.60 0.88 1.12
H18 -3.09 -0.39 -0.22
H19 -3.57 -1.93 -2.12
H20 0.62 -2.36 -2.82
H21 1.11 -0.83 -0.94
H22 2.43 0.86 3.08
H23 1.75 2.18 4.06
H24 3.00 2.55 0.66
H25 4.21 3.17 2.65
H26 2.18 4.34 2.04

0.35 eV higher:
atom x y z
O1 -0.48 2.16 2.86
C2 0.51 1.58 2.45
C3 0.44 0.64 1.30
C4 -0.64 0.33 0.66
C5 -0.96 -0.51 -0.43
C6 -2.28 -0.82 -0.78
C7 -2.55 -1.68 -1.84
C8 -1.49 -2.21 -2.55
N9 -1.77 -3.11 -3.67
O10 -2.94 -3.35 -3.93
O11 -0.82 -3.57 -4.28
C12 -0.17 -1.92 -2.24
C13 0.09 -1.07 -1.18
C14 1.87 1.79 3.05
Si15 2.87 3.04 2.05
H16 1.36 0.18 0.97
H17 -1.60 0.88 1.12
H18 -3.09 -0.39 -0.22
H19 -3.57 -1.93 -2.12
H20 0.62 -2.36 -2.82
H21 1.11 -0.83 -0.94
H22 2.43 0.86 3.08
H23 1.75 2.18 4.06
H24 3.00 2.55 0.66
H25 4.21 3.17 2.65
H26 2.18 4.34 2.04

## C=C/C=C(/C(=O)C(=C)C)c1ccccc1

0.76 eV higher:
atom x y z
C1 0.32 3.16 2.12
C2 0.56 2.05 1.41
C3 -0.27 1.43 0.45
C4 -0.08 0.26 -0.22
C5 -1.00 -0.07 -1.28
O6 -0.58 -0.52 -2.37
C7 -2.44 -0.01 -1.17
C8 -3.06 0.01 0.05
C9 -3.27 0.01 -2.45
C10 1.09 -0.60 0.04
C11 1.29 -1.13 1.34
C12 2.34 -1.94 1.64
C13 3.29 -2.26 0.65
C14 3.08 -1.79 -0.69
C15 2.02 -0.92 -0.99
H16 0.91 3.61 2.80
H17 -0.67 3.67 1.90
H18 1.53 1.56 1.62
H19 -1.16 2.00 0.23
H20 -4.11 0.00 0.16
H21 -2.43 -0.03 0.89
H22 -3.06 -0.90 -3.00
H23 -4.31 0.08 -2.22
H24 -2.94 0.87 -3.10
H25 0.60 -0.87 2.12
H26 2.52 -2.31 2.62
H27 4.13 -2.89 0.81
H28 3.82 -2.01 -1.47
H29 1.84 -0.55 -1.94

Relaxed:
atom x y z
C1 0.29 3.16 2.09
C2 0.60 2.03 1.44
C3 -0.29 1.43 0.46
C4 -0.07 0.28 -0.21
C5 -0.99 -0.10 -1.33
O6 -0.54 -0.52 -2.38
C7 -2.47 0.03 -1.17
C8 -3.04 0.01 0.04
C9 -3.25 0.03 -2.44
C10 1.10 -0.59 0.05
C11 1.29 -1.11 1.34
C12 2.37 -1.93 1.62
C13 3.28 -2.26 0.62
C14 3.09 -1.76 -0.67
C15 2.01 -0.93 -0.95
H16 0.96 3.59 2.81
H17 -0.65 3.67 1.90
H18 1.54 1.53 1.64
H19 -1.18 2.00 0.22
H20 -4.12 0.02 0.14
H21 -2.46 -0.04 0.95
H22 -3.07 -0.88 -3.00
H23 -4.32 0.12 -2.24
H24 -2.94 0.86 -3.08
H25 0.58 -0.86 2.12
H26 2.50 -2.33 2.62
H27 4.12 -2.90 0.83
H28 3.79 -2.01 -1.45
H29 1.86 -0.55 -1.95